**Reaction enthalpies from bond strengths, calculated (gas phase, 298.15 K, bond dissociation enthalpies in kJ/mol, from a machine-learned potential, ±3 kJ/mol)**

CCC(Cl)c1ccc(C(F)(F)F)cc1 + N (ammonia) → CCC(N)c1ccc(C(F)(F)F)cc1 + Cl (hydrogen chloride): ΔH 8 kJ/mol
  broken: C-Cl in CCC(Cl)c1ccc(C(F)(F)F)cc1 304, N-H in N (ammonia) 449
  formed: C-N in CCC(N)c1ccc(C(F)(F)F)cc1 314, Cl-H in Cl (hydrogen chloride) 431